Reaction enthalpies from bond strengths, computed (gas phase, 298.15 K, bond dissociation enthalpies in kJ/mol, from a machine-learned potential, ±2 kJ/mol):

CN(C)c1cnno1 + hydrogen fluoride (F) → fluoromethane (CF) + CNc1cnno1
Broken: C-N in CN(C)c1cnno1 298.3, F-H in hydrogen fluoride (F) 570.3
Formed: C-F in fluoromethane (CF) 461.5, N-H in CNc1cnno1 368.1
ΔH = 868.6 - 829.6 = 39.0 kJ/mol